Computed enthalpies of homolysis (isolated molecules, 298.15 K, from a machine-learned potential, ±0.5 kcal/mol)

C=CCC(=O)NCBr:

bond,radicals formed,enthalpy of homolysis (kcal/mol)
C-C,[CH]=C + [CH2]C(=O)NCBr,95.0
C-C,[CH2]C=C + O=[C]NCBr,73.0
C-N,C=CC[C]=O + [NH]CBr,95.1
C-N,C=CCC([NH])=O + [CH2]Br,95.3
C-Br,[CH2]NC(=O)CC=C + [Br],62.2
C-H,[CH]=CCC(=O)NCBr + [H],111.3
C-H,C=[C]CC(=O)NCBr + [H],108.2
C-H,C=C[CH]C(=O)NCBr + [H],80.1
N-H,C=CCC(=O)[N]CBr + [H],108.3
C-H,C=CCC(=O)N[CH]Br + [H],93.7

CC(S)CCl:

bond,radicals formed,enthalpy of homolysis (kcal/mol)
C-C,[CH3] + S[CH]CCl,83.5
C-S,C[CH]CCl + [SH],72.8
C-C,C[CH]S + [CH2]Cl,82.8
C-Cl,[CH2]C(C)S + [Cl],84.2
C-H,[CH2]C(S)CCl + [H],101.2
C-H,C[C](S)CCl + [H],91.8
S-H,CC([S])CCl + [H],87.9
C-H,CC(S)[CH]Cl + [H],97.0

O=C(CBr)C(O)Cc1ccccc1:

bond,radicals formed,enthalpy of homolysis (kcal/mol)
C-C,O=[C]C(O)Cc1ccccc1 + [CH2]Br,83.4
C-Br,[CH2]C(=O)C(O)Cc1ccccc1 + [Br],61.8
C-C,O=[C]CBr + O[CH]Cc1ccccc1,80.6
C-O,O=C([CH]Cc1ccccc1)CBr + [OH],88.0
C-C,O=C([CH]O)CBr + [CH2]c1ccccc1,59.5
C-C,[CH2]C(O)C(=O)CBr + [c]1ccccc1,103.9
C-H,O=C([CH]Br)C(O)Cc1ccccc1 + [H],90.6
C-H,O=C(CBr)[C](O)Cc1ccccc1 + [H],77.6
O-H,[O]C(Cc1ccccc1)C(=O)CBr + [H],107.5
C-H,O=C(CBr)C(O)[CH]c1ccccc1 + [H],88.4
C-H,O=C(CBr)C(O)Cc1[c]cccc1 + [H],111.7
C-H,O=C(CBr)C(O)Cc1c[c]ccc1 + [H],112.6
C-H,O=C(CBr)C(O)Cc1cc[c]cc1 + [H],113.0

CONc1nc[nH]n1:

bond,radicals formed,enthalpy of homolysis (kcal/mol)
C-O,[CH3] + [O]Nc1nc[nH]n1,55.0
N-O,C[O] + [NH]c1nc[nH]n1,44.2
C-N,CO[NH] + [c]1nc[nH]n1,90.4
C-H,[CH2]ONc1nc[nH]n1 + [H],98.5
N-H,CO[N]c1nc[nH]n1 + [H],78.9
C-H,CONc1n[c][nH]n1 + [H],118.2
N-H,CONC1=N[N]C=N1 + [H],94.7

CCCN=CCCO:

bond,radicals formed,enthalpy of homolysis (kcal/mol)
C-C,[CH3] + [CH2]CN=CCCO,90.7
C-C,[CH2]C + [CH2]N=CCCO,78.7
C-N,[CH2]CC + [N]=CCCO,77.4
C-C,[CH]=NCCC + [CH2]CO,93.5
C-C,[CH2]C=NCCC + [CH2]O,78.8
C-O,[CH2]CC=NCCC + [OH],97.8
C-H,[CH2]CCN=CCCO + [H],101.9
C-H,C[CH]CN=CCCO + [H],99.9
C-H,CC[CH]N=CCCO + [H],87.2
C-H,CCCN=[C]CCO + [H],97.3
C-H,CCCN=C[CH]CO + [H],89.3
C-H,CCCN=CC[CH]O + [H],94.5
O-H,CCCN=CCC[O] + [H],108.7

COC(=O)CNC(=O)OC:

bond,radicals formed,enthalpy of homolysis (kcal/mol)
C-O,[CH3] + COC(=O)NCC([O])=O,89.4
C-O,C[O] + COC(=O)NC[C]=O,101.2
C-C,CO[C]=O + [CH2]NC(=O)OC,87.2
C-N,[CH2]C(=O)OC + COC([NH])=O,92.1
C-N,COC(=O)C[NH] + CO[C]=O,101.6
C-O,COC(=O)CN[C]=O + C[O],99.6
C-O,COC(=O)CNC([O])=O + [CH3],87.9
C-H,[CH2]OC(=O)CNC(=O)OC + [H],99.9
C-H,COC(=O)[CH]NC(=O)OC + [H],83.9
N-H,COC(=O)C[N]C(=O)OC + [H],109.3
C-H,[CH2]OC(=O)NCC(=O)OC + [H],99.1